Calculated conformers (isolated molecules, atoms numbered as in the SMILES, hydrogens last, ±0.1 kcal/mol)

C=CC1(C)CCCC1:

conformer: shape; ΔE (kcal/mol)
1: C1-C2-C3-C4 0°; 0.00
2: C1-C2-C3-C4 -121°; 0.26
3: C1-C2-C3-C4 -114°; 0.66
4: C1-C2-C3-C4 0°; 0.74

C=C/C=C(\C(=O)O)C(=O)C(F)(F)F:

conformer: shape | ΔE (kcal/mol)
1: C1-C2-C3-C4 180°; C3-C4-C5-O6 -11°; C4-C5-O7-H18 4°; C3-C4-C8-O9 -172°; C4-C8-C10-F11 55°; hydrogen bond O7-H···O9 1.71 Å | 0.00
2: C1-C2-C3-C4 180°; C3-C4-C5-O6 29°; C4-C5-O7-H18 -179°; C3-C4-C8-O9 29°; C4-C8-C10-F11 137° | 1.49
3: C1-C2-C3-C4 179°; C3-C4-C5-O6 -142°; C4-C5-O7-H18 -179°; C3-C4-C8-O9 22°; C4-C8-C10-F11 143° | 2.39
4: C1-C2-C3-C4 39°; C3-C4-C5-O6 -113°; C4-C5-O7-H18 -179°; C3-C4-C8-O9 6°; C4-C8-C10-F11 -83° | 6.48
5: C1-C2-C3-C4 178°; C3-C4-C5-O6 117°; C4-C5-O7-H18 -7°; C3-C4-C8-O9 -9°; C4-C8-C10-F11 -35° | 6.83

CSc1cccc(C(C)C)c1:

1: C1-S2-C3-C4 0°; C6-C7-C8-C9 -62° | 0.00
2: C1-S2-C3-C4 -59°; C6-C7-C8-C9 119° | 0.96
3: C1-S2-C3-C4 -125°; C6-C7-C8-C9 121° | 0.99
4: C1-S2-C3-C4 -121°; C6-C7-C8-C9 63° | 1.02
5: C1-S2-C3-C4 -60°; C6-C7-C8-C9 -61° | 1.05

CN(C)C/C=C\CC(N)=O:

1: C1-N2-C4-C5 -63°; N2-C4-C5-C6 -77°; C5-C6-C7-C8 104°; C6-C7-C8-N9 -78°; C7-C8-N9-H23 10°; hydrogen bond N9-H···N2 2.04 Å | 0.00
2: C1-N2-C4-C5 -68°; N2-C4-C5-C6 -26°; C5-C6-C7-C8 -80°; C6-C7-C8-N9 90°; C7-C8-N9-H23 -6°; hydrogen bond N9-H···N2 2.09 Å | 3.16
3: C1-N2-C4-C5 -172°; N2-C4-C5-C6 -139°; C5-C6-C7-C8 107°; C6-C7-C8-N9 -33°; C7-C8-N9-H23 9° | 3.82

NC(=O)c1ccc(C(=O)O)cc1:

1: H13-N1-C2-O3 -161°; N1-C2-C4-C5 20°; C6-C7-C8-O9 0°; C7-C8-O10-H17 180° | 0.00
2: H13-N1-C2-O3 -160°; N1-C2-C4-C5 -161°; C6-C7-C8-O9 0°; C7-C8-O10-H17 180° | 0.13
3: H13-N1-C2-O3 -9°; N1-C2-C4-C5 -163°; C6-C7-C8-O9 158°; C7-C8-O10-H17 -7° | 6.06
4: H13-N1-C2-O3 9°; N1-C2-C4-C5 -21°; C6-C7-C8-O9 -158°; C7-C8-O10-H17 7° | 6.55

OCC/C=C/[C@H](O)c1ccc(F)cc1:

1: H15-O1-C2-C3 51°; O1-C2-C3-C4 -63°; C2-C3-C4-C5 110°; C4-C5-C6-O7 8°; C5-C6-O7-H23 -171° | 0.00
2: H15-O1-C2-C3 -58°; O1-C2-C3-C4 -56°; C2-C3-C4-C5 115°; C4-C5-C6-O7 -123°; C5-C6-O7-H23 54° | 0.79
3: H15-O1-C2-C3 178°; O1-C2-C3-C4 -62°; C2-C3-C4-C5 -121°; C4-C5-C6-O7 -116°; C5-C6-O7-H23 49° | 0.82
4: H15-O1-C2-C3 -70°; O1-C2-C3-C4 -61°; C2-C3-C4-C5 -125°; C4-C5-C6-O7 -118°; C5-C6-O7-H23 52° | 1.12
5: H15-O1-C2-C3 179°; O1-C2-C3-C4 62°; C2-C3-C4-C5 -123°; C4-C5-C6-O7 -115°; C5-C6-O7-H23 44° | 1.13